## Computed conformers (gas phase, atoms numbered as in the SMILES, hydrogens last, ±0.4 kJ/mol)

### C=CCC(=O)/N=C\[Si](C)(C)C

conformer	shape	energy above the lowest (kJ/mol)
1	C1-C2-C3-C4 -126°; C2-C3-C4-O5 -16°; C3-C4-N6-C7 -119°; N6-C7-Si8-C9 159°	0.0
2	C1-C2-C3-C4 -117°; C2-C3-C4-O5 148°; C3-C4-N6-C7 125°; N6-C7-Si8-C9 92°	1.0
3	C1-C2-C3-C4 -128°; C2-C3-C4-O5 0°; C3-C4-N6-C7 120°; N6-C7-Si8-C9 -156°	3.0

### COC(=O)[C@H]1CC[C@H](C=O)C[C@H]1NC(C)=O

conformer	shape	energy above the lowest (kJ/mol)
1	C1-O2-C3-O4 -1°; O2-C3-C5-C6 140°; C7-C8-C9-O10 -120°; C11-C12-N13-C14 -77°; C12-N13-C14-C15 -172°; C3 on C5 equatorial; C9 on C8 equatorial; N13 on C12 axial; hydrogen bond N13-H···O4 2.24 Å	0.0
2	C1-O2-C3-O4 -8°; O2-C3-C5-C6 153°; C7-C8-C9-O10 120°; C11-C12-N13-C14 -148°; C12-N13-C14-C15 -171°; C3 on C5 equatorial; C9 on C8 equatorial; N13 on C12 axial	0.4
3	C1-O2-C3-O4 1°; O2-C3-C5-C6 -39°; C7-C8-C9-O10 -1°; C11-C12-N13-C14 -74°; C12-N13-C14-C15 -174°; C3 on C5 equatorial; C9 on C8 equatorial; N13 on C12 axial	4.7
4	C1-O2-C3-O4 1°; O2-C3-C5-C6 -34°; C7-C8-C9-O10 -119°; C11-C12-N13-C14 -78°; C12-N13-C14-C15 -172°; C3 on C5 equatorial; C9 on C8 equatorial; N13 on C12 axial	8.7
5	C1-O2-C3-O4 7°; O2-C3-C5-C6 -41°; C7-C8-C9-O10 -122°; C11-C12-N13-C14 -150°; C12-N13-C14-C15 -177°; C3 on C5 equatorial; C9 on C8 equatorial; N13 on C12 axial	8.9

### COC(=O)[C@H]1CC[C@@H](C=O)C[C@H]1NC(C)=O

conformer	shape	energy above the lowest (kJ/mol)
1	C1-O2-C3-O4 0°; O2-C3-C5-C6 43°; C7-C8-C9-O10 2°; C11-C12-N13-C14 -86°; C12-N13-C14-C15 173°; C3 on C5 axial; C9 on C8 equatorial; N13 on C12 equatorial; hydrogen bond N13-H···O4 2.13 Å	0.0
2	C1-O2-C3-O4 0°; O2-C3-C5-C6 48°; C7-C8-C9-O10 -115°; C11-C12-N13-C14 -103°; C12-N13-C14-C15 177°; C3 on C5 axial; C9 on C8 equatorial; N13 on C12 equatorial; hydrogen bond N13-H···O4 2.18 Å	4.3
3	C1-O2-C3-O4 -1°; O2-C3-C5-C6 -162°; C7-C8-C9-O10 3°; C11-C12-N13-C14 -83°; C12-N13-C14-C15 177°; C3 on C5 axial; C9 on C8 equatorial; N13 on C12 equatorial	9.4
4	C1-O2-C3-O4 -1°; O2-C3-C5-C6 172°; C7-C8-C9-O10 -1°; C11-C12-N13-C14 -77°; C12-N13-C14-C15 178°; C3 on C5 axial; C9 on C8 equatorial; N13 on C12 equatorial	9.4
5	C1-O2-C3-O4 0°; O2-C3-C5-C6 -157°; C7-C8-C9-O10 121°; C11-C12-N13-C14 -138°; C12-N13-C14-C15 -174°; C3 on C5 axial; C9 on C8 equatorial; N13 on C12 equatorial	10.4

### COC(=O)[C@H]1CC[C@@H](C=O)C[C@@H]1NC(C)=O

conformer	shape	energy above the lowest (kJ/mol)
1	C1-O2-C3-O4 1°; O2-C3-C5-C6 74°; C7-C8-C9-O10 -5°; C11-C12-N13-C14 -63°; C12-N13-C14-C15 -173°; C3 on C5 equatorial; C9 on C8 axial; N13 on C12 equatorial	0.0
2	C1-O2-C3-O4 0°; O2-C3-C5-C6 58°; C7-C8-C9-O10 -1°; C11-C12-N13-C14 162°; C12-N13-C14-C15 -177°; C3 on C5 axial; C9 on C8 equatorial; N13 on C12 axial	7.6
3	C1-O2-C3-O4 1°; O2-C3-C5-C6 -32°; C7-C8-C9-O10 121°; C11-C12-N13-C14 75°; C12-N13-C14-C15 172°; C3 on C5 equatorial; C9 on C8 axial; N13 on C12 equatorial; hydrogen bond N13-H···O4 2.26 Å	8.0
4	C1-O2-C3-O4 0°; O2-C3-C5-C6 -167°; C7-C8-C9-O10 -1°; C11-C12-N13-C14 77°; C12-N13-C14-C15 178°; C3 on C5 axial; C9 on C8 equatorial; N13 on C12 axial	9.9
5	C1-O2-C3-O4 0°; O2-C3-C5-C6 -175°; C7-C8-C9-O10 -117°; C11-C12-N13-C14 79°; C12-N13-C14-C15 -177°; C3 on C5 axial; C9 on C8 equatorial; N13 on C12 axial	11.9

### O[C@H]1CC[C@H]2CCCO[C@]2(Br)[C@H]2NCCC[C@@]12Oc1ccc[nH]1

conformer	shape	energy above the lowest (kJ/mol)
1	H24-O1-C2-C3 -127°; C16-C17-O18-C19 -53°; C17-O18-C19-C20 -85°; hydrogen bond O1-H···N13 2.02 Å	0.0
2	H24-O1-C2-C3 -166°; C16-C17-O18-C19 -173°; C17-O18-C19-C20 -79°	6.0
3	H24-O1-C2-C3 -66°; C16-C17-O18-C19 -41°; C17-O18-C19-C20 141°; hydrogen bond N23-H···N13 1.93 Å	27.8
4	H24-O1-C2-C3 -86°; C16-C17-O18-C19 -55°; C17-O18-C19-C20 -3°; hydrogen bond O1-H···N13 1.82 Å	32.2
5	H24-O1-C2-C3 -54°; C16-C17-O18-C19 46°; C17-O18-C19-C20 72°	32.7

### O[C@H]1CC[C@H]2CCCO[C@]2(Br)[C@@H]2NCCC[C@]12Oc1ccc[nH]1

conformer	shape	energy above the lowest (kJ/mol)
1	H24-O1-C2-C3 -75°; C16-C17-O18-C19 16°; C17-O18-C19-C20 93°; C4 on C5 equatorial; Br11 on C10 axial; C12 on C10 equatorial; C10 on C12 equatorial; O18 on C17 equatorial; C2 on C17 axial; hydrogen bond N13-H···O9 2.12 Å	0.0
2	H24-O1-C2-C3 59°; C16-C17-O18-C19 -37°; C17-O18-C19-C20 131°; hydrogen bond N13-H···O9 2.01 Å; hydrogen bond N23-H···O1 1.99 Å	8.5
3	H24-O1-C2-C3 -55°; C16-C17-O18-C19 -78°; C17-O18-C19-C20 41°; hydrogen bond N13-H···O9 2.02 Å	8.9
4	H24-O1-C2-C3 55°; C16-C17-O18-C19 -37°; C17-O18-C19-C20 136°; hydrogen bond N23-H···O1 1.97 Å	12.5
5	H24-O1-C2-C3 -143°; C16-C17-O18-C19 170°; C17-O18-C19-C20 -97°; hydrogen bond N23-H···O1 2.12 Å	16.3